Calculated conformers (gas phase, atoms numbered as in the SMILES, hydrogens last, ±0.004 eV)

CO/C(CB(O)O)=N/C[C@@H]1CO1:

conformer: shape | energy above the lowest (eV)
1: C1-O2-C3-C4 177°; O2-C3-C4-B5 -87°; C3-C4-B5-O6 139°; C4-B5-O6-H18 178°; C4-B5-O7-H19 1°; hydrogen bond O7-H···O12 1.82 Å | 0.000
2: C1-O2-C3-C4 -179°; O2-C3-C4-B5 62°; C3-C4-B5-O6 143°; C4-B5-O6-H18 178°; C4-B5-O7-H19 2° | 0.170
3: C1-O2-C3-C4 -178°; O2-C3-C4-B5 96°; C3-C4-B5-O6 8°; C4-B5-O6-H18 -1°; C4-B5-O7-H19 -180° | 0.221
4: C1-O2-C3-C4 -178°; O2-C3-C4-B5 96°; C3-C4-B5-O6 -71°; C4-B5-O6-H18 178°; C4-B5-O7-H19 -180° | 0.370

CO/C(CB(O)O)=N/CCCO:

1: C1-O2-C3-C4 179°; O2-C3-C4-B5 -67°; C3-C4-B5-O6 -143°; C4-B5-O6-H18 -178°; C4-B5-O7-H19 -1° | 0.000
2: C1-O2-C3-C4 178°; O2-C3-C4-B5 -97°; C3-C4-B5-O6 170°; C4-B5-O6-H18 179°; C4-B5-O7-H19 0° | 0.123
3: C1-O2-C3-C4 179°; O2-C3-C4-B5 -64°; C3-C4-B5-O6 -145°; C4-B5-O6-H18 3°; C4-B5-O7-H19 -1° | 0.128
4: C1-O2-C3-C4 -177°; O2-C3-C4-B5 99°; C3-C4-B5-O6 166°; C4-B5-O6-H18 179°; C4-B5-O7-H19 179° | 0.255

CO/C(CB(O)O)=N\CN:

1: C1-O2-C3-C4 1°; O2-C3-C4-B5 180°; C3-C4-B5-O6 -180°; C4-B5-O6-H16 180°; C4-B5-O7-H17 0°; hydrogen bond O7-H···N8 1.80 Å | 0.000
2: C1-O2-C3-C4 -9°; O2-C3-C4-B5 -179°; C3-C4-B5-O6 0°; C4-B5-O6-H16 0°; C4-B5-O7-H17 180°; hydrogen bond O6-H···N8 1.80 Å | 0.021
3: C1-O2-C3-C4 -2°; O2-C3-C4-B5 178°; C3-C4-B5-O6 -180°; C4-B5-O6-H16 180°; C4-B5-O7-H17 0°; hydrogen bond O7-H···N8 1.81 Å | 0.095

CO/C(CB(O)O)=N/CNC(C)=O:

1: C1-O2-C3-C4 -177°; O2-C3-C4-B5 72°; C3-C4-B5-O6 -125°; C4-B5-O6-H19 -179°; C4-B5-O7-H20 2°; hydrogen bond O7-H···O13 1.78 Å | 0.000
2: C1-O2-C3-C4 -177°; O2-C3-C4-B5 72°; C3-C4-B5-O6 -56°; C4-B5-O6-H19 4°; C4-B5-O7-H20 -8°; hydrogen bond O7-H···O13 1.96 Å | 0.054
3: C1-O2-C3-C4 180°; O2-C3-C4-B5 59°; C3-C4-B5-O6 148°; C4-B5-O6-H19 177°; C4-B5-O7-H20 1° | 0.202

CO/C(CB(O)O)=N\CNC(C)=O:

1: C1-O2-C3-C4 -11°; O2-C3-C4-B5 80°; C3-C4-B5-O6 18°; C4-B5-O6-H19 1°; C4-B5-O7-H20 -177°; hydrogen bond O6-H···O13 1.84 Å | 0.000
2: C1-O2-C3-C4 -15°; O2-C3-C4-B5 81°; C3-C4-B5-O6 13°; C4-B5-O6-H19 1°; C4-B5-O7-H20 1°; hydrogen bond O6-H···O13 1.85 Å | 0.135

CO/C(CB(O)O)=N/C[SiH3]:

1: C1-O2-C3-C4 -180°; O2-C3-C4-B5 62°; C3-C4-B5-O6 -35°; C4-B5-O6-H16 1°; C4-B5-O7-H17 178° | 0.000
2: C1-O2-C3-C4 180°; O2-C3-C4-B5 62°; C3-C4-B5-O6 -35°; C4-B5-O6-H16 1°; C4-B5-O7-H17 -4° | 0.120
3: C1-O2-C3-C4 -180°; O2-C3-C4-B5 64°; C3-C4-B5-O6 146°; C4-B5-O6-H16 -2°; C4-B5-O7-H17 1° | 0.130
4: C1-O2-C3-C4 177°; O2-C3-C4-B5 -98°; C3-C4-B5-O6 -12°; C4-B5-O6-H16 1°; C4-B5-O7-H17 -2° | 0.164
5: C1-O2-C3-C4 -176°; O2-C3-C4-B5 97°; C3-C4-B5-O6 -44°; C4-B5-O6-H16 179°; C4-B5-O7-H17 178° | 0.258